**Geometry and vibrations (calculated, isolated molecules, Å, at the energy minimum)**

C=C/C=C(/C(=O)CO)[Si](C)(C)C, C9H16O2Si:

28
C=C/C=C(/C(=O)CO)[Si](C)(C)C
C -3.087 1.969 -0.888
C -2.034 1.144 -0.819
C -1.059 1.220 0.255
C 0.044 0.448 0.388
C 0.976 0.790 1.490
O 2.181 0.844 1.318
C 0.433 1.029 2.886
O 1.458 1.372 3.770
Si 0.549 -0.957 -0.784
C 2.003 -1.874 -0.069
C 0.993 -0.246 -2.451
C -0.868 -2.171 -0.928
H -3.802 1.905 -1.694
H -3.251 2.727 -0.133
H -1.891 0.400 -1.591
H -1.245 2.017 0.971
H -0.326 1.815 2.858
H -0.072 0.109 3.201
H 2.272 1.309 3.251
H 2.891 -1.247 -0.022
H 1.794 -2.235 0.939
H 2.221 -2.744 -0.692
H 0.162 0.299 -2.900
H 1.286 -1.040 -3.139
H 1.832 0.444 -2.355
H -1.138 -2.558 0.056
H -1.767 -1.752 -1.376
H -0.556 -3.019 -1.541

Vibrational wavenumbers, cm⁻¹: 28, 43, 74, 96, 114, 115, 145, 159, 168, 171, 185, 197, 217, 236, 252, 291, 345, 355, 358, 447, 496, 576, 613, 661, 671, 685, 701, 707, 745, 778, 783, 859, 869, 872, 898, 931, 947, 966, 1015, 1025, 1126, 1182, 1242, 1266, 1290, 1293, 1300, 1316, 1327, 1347, 1449, 1455, 1459, 1460, 1461, 1467, 1470, 1478, 1489, 1602, 1672, 1722, 3010, 3029, 3030, 3031, 3054, 3105, 3107, 3112, 3118, 3121, 3127, 3139, 3149, 3193, 3247, 3700
Zero-point energy: 144.3 kcal/mol
Entropy at 298.15 K (vibrations below 60 cm^-1 counted as 60): 533.5 J/(mol K)
Rotational constants (GHz): 0.849, 0.623, 0.423

C=C/C=C(\C(=O)CO)[Si](C)(C)C, C9H16O2Si:

28
C=C/C=C(\C(=O)CO)[Si](C)(C)C
C 2.753 2.484 -1.508
C 1.553 2.114 -1.043
C 1.309 0.797 -0.471
C 0.129 0.344 0.001
C -1.096 1.178 -0.094
O -1.636 1.678 0.876
C -1.747 1.315 -1.454
O -2.882 2.126 -1.396
Si -0.061 -1.333 0.832
C -1.505 -2.207 0.033
C 1.513 -2.302 0.585
C -0.405 -1.064 2.642
H 3.595 1.805 -1.477
H 2.918 3.467 -1.923
H 0.731 2.819 -1.071
H 2.182 0.154 -0.402
H -1.997 0.303 -1.796
H -1.015 1.716 -2.160
H -2.996 2.339 -0.459
H -1.336 -2.367 -1.033
H -2.426 -1.632 0.148
H -1.668 -3.182 0.496
H 2.369 -1.801 1.039
H 1.421 -3.283 1.053
H 1.729 -2.456 -0.473
H 0.448 -0.598 3.136
H -0.615 -2.010 3.144
H -1.265 -0.406 2.774

Vibrational wavenumbers, cm⁻¹: 27, 49, 71, 78, 98, 138, 156, 172, 176, 183, 188, 196, 202, 225, 249, 259, 334, 340, 372, 438, 510, 576, 630, 636, 681, 687, 705, 710, 769, 773, 797, 858, 866, 869, 908, 929, 944, 958, 1020, 1032, 1109, 1162, 1217, 1254, 1288, 1290, 1297, 1307, 1328, 1358, 1450, 1455, 1457, 1460, 1462, 1468, 1471, 1478, 1492, 1612, 1675, 1733, 3004, 3025, 3029, 3030, 3053, 3107, 3110, 3112, 3114, 3117, 3122, 3138, 3148, 3166, 3246, 3706
Zero-point energy: 144.2 kcal/mol
Entropy at 298.15 K (vibrations below 60 cm^-1 counted as 60): 535.0 J/(mol K)
Rotational constants (GHz): 0.832, 0.629, 0.437

C=C/C=C(/C(=O)CO)c1ccc(Cl)cc1, C12H11ClO2:

26
C=C/C=C(/C(=O)CO)c1ccc(Cl)cc1
C 0.305 3.546 1.873
C 0.300 2.304 1.369
C -0.639 1.895 0.347
C -0.694 0.674 -0.224
C -1.737 0.442 -1.260
O -2.600 1.262 -1.517
C -1.700 -0.848 -2.050
O -2.706 -0.871 -3.017
C 0.262 -0.414 0.103
C -0.155 -1.546 0.807
C 0.739 -2.560 1.125
C 2.065 -2.441 0.730
Cl 3.185 -3.699 1.122
C 2.507 -1.327 0.031
C 1.601 -0.319 -0.279
H -0.396 4.292 1.522
H 1.005 3.840 2.641
H 1.009 1.570 1.731
H -1.370 2.625 0.017
H -0.709 -0.941 -2.509
H -1.805 -1.690 -1.360
H -3.179 -0.033 -2.916
H -1.186 -1.629 1.124
H 0.417 -3.432 1.675
H 3.543 -1.252 -0.265
H 1.937 0.553 -0.823

Vibrational wavenumbers, cm⁻¹: 28, 43, 49, 78, 108, 127, 148, 173, 217, 276, 285, 302, 350, 359, 399, 414, 424, 483, 490, 523, 611, 644, 653, 684, 725, 760, 792, 847, 852, 926, 943, 957, 969, 979, 986, 1013, 1032, 1036, 1113, 1120, 1125, 1166, 1197, 1211, 1240, 1256, 1292, 1317, 1321, 1326, 1379, 1424, 1454, 1466, 1485, 1531, 1607, 1622, 1647, 1668, 1736, 3010, 3043, 3150, 3163, 3179, 3182, 3187, 3213, 3214, 3248, 3710
Zero-point energy: 125.4 kcal/mol
Entropy at 298.15 K (vibrations below 60 cm^-1 counted as 60): 508.5 J/(mol K)
Rotational constants (GHz): 0.695, 0.313, 0.232

C=C/C=C(\C(=O)CO)c1ccc(Cl)cc1, C12H11ClO2:

26
C=C/C=C(\C(=O)CO)c1ccc(Cl)cc1
C -4.047 1.309 0.270
C -2.977 0.656 0.744
C -1.764 0.546 -0.042
C -0.615 -0.095 0.279
C -0.452 -0.811 1.573
O -1.373 -1.331 2.175
C 0.930 -0.838 2.199
O 0.891 -1.432 3.463
C 0.548 -0.027 -0.638
C 1.008 1.199 -1.121
C 2.075 1.265 -2.009
C 2.686 0.090 -2.420
Cl 4.016 0.162 -3.524
C 2.249 -1.145 -1.957
C 1.185 -1.195 -1.067
H -4.040 1.757 -0.715
H -4.951 1.401 0.853
H -3.004 0.194 1.719
H -1.781 1.063 -0.997
H 1.615 -1.376 1.539
H 1.294 0.193 2.260
H -0.029 -1.705 3.591
H 0.536 2.113 -0.786
H 2.435 2.216 -2.374
H 2.732 -2.050 -2.296
H 0.833 -2.157 -0.718

Vibrational wavenumbers, cm⁻¹: 27, 47, 62, 70, 108, 129, 155, 164, 236, 269, 281, 302, 344, 363, 406, 413, 419, 471, 504, 519, 606, 624, 658, 676, 729, 738, 804, 845, 848, 935, 947, 952, 966, 974, 986, 1016, 1032, 1036, 1097, 1121, 1122, 1166, 1198, 1212, 1257, 1282, 1294, 1308, 1320, 1325, 1369, 1426, 1451, 1462, 1489, 1529, 1607, 1620, 1644, 1668, 1732, 3012, 3055, 3136, 3147, 3179, 3187, 3213, 3214, 3219, 3247, 3709
Zero-point energy: 125.3 kcal/mol
Entropy at 298.15 K (vibrations below 60 cm^-1 counted as 60): 509.0 J/(mol K)
Rotational constants (GHz): 0.851, 0.270, 0.218